**Conformers, computed (isolated molecules, atoms numbered as in the SMILES, hydrogens last, machine-learned potential, ±0.1 kcal/mol)**

**C#CC[C@](CS)(NN)c1cncc([C@@H](C)[C@H]2CCCO2)n1**

| conformer | shape | relative energy (kcal/mol) |
| --- | --- | --- |
| 1 | C2-C3-C4-C5 -60°; C3-C4-C5-S6 -58°; C4-C5-S6-H27 -51°; C3-C4-N7-N8 -170°; C4-N7-N8-H29 93° | 0.00 |
| 2 | C2-C3-C4-C5 66°; C3-C4-C5-S6 64°; C4-C5-S6-H27 -163°; C3-C4-N7-N8 -53°; C4-N7-N8-H29 91° | 0.78 |
| 3 | C2-C3-C4-C5 52°; C3-C4-C5-S6 60°; C4-C5-S6-H27 -81°; C3-C4-N7-N8 179°; C4-N7-N8-H29 -31° | 1.66 |
| 4 | C2-C3-C4-C5 -176°; C3-C4-C5-S6 175°; C4-C5-S6-H27 50°; C3-C4-N7-N8 -65°; C4-N7-N8-H29 -161° | 3.14 |
| 5 | C2-C3-C4-C5 -43°; C3-C4-C5-S6 -171°; C4-C5-S6-H27 -61°; C3-C4-N7-N8 80°; C4-N7-N8-H29 -78° | 3.52 |

**C#CC[C@](CS)(NN)c1cncc([C@@H](C)[C@@H]2CCCO2)n1**

| conformer | shape | relative energy (kcal/mol) |
| --- | --- | --- |
| 1 | C2-C3-C4-C5 179°; C3-C4-C5-S6 -58°; C4-C5-S6-H27 -54°; C3-C4-N7-N8 179°; C4-N7-N8-H29 -156°; hydrogen bond N8-H···N21 2.30 Å | 0.00 |
| 2 | C2-C3-C4-C5 61°; C3-C4-C5-S6 59°; C4-C5-S6-H27 -79°; C3-C4-N7-N8 -55°; C4-N7-N8-H29 -151° | 0.37 |
| 3 | C2-C3-C4-C5 171°; C3-C4-C5-S6 173°; C4-C5-S6-H27 47°; C3-C4-N7-N8 44°; C4-N7-N8-H29 149° | 0.96 |
| 4 | C2-C3-C4-C5 -59°; C3-C4-C5-S6 -59°; C4-C5-S6-H27 -53°; C3-C4-N7-N8 -174°; C4-N7-N8-H29 -157° | 2.14 |
| 5 | C2-C3-C4-C5 -53°; C3-C4-C5-S6 -176°; C4-C5-S6-H27 -73°; C3-C4-N7-N8 -58°; C4-N7-N8-H29 154° | 3.25 |

**C#CC[C@](Cc1ccn[nH]1)([C@@H]1CCCC[C@H]1C)N1CCSC1**

| conformer | shape | relative energy (kcal/mol) |
| --- | --- | --- |
| 1 | C2-C3-C4-C5 163°; C3-C4-C5-C6 174°; C4-C5-C6-C7 142°; C3-C4-C11-C12 -163°; C3-C4-N18-C19 -61°; C4 on C11 equatorial; C17 on C16 equatorial; hydrogen bond N10-H···N18 2.18 Å | 0.00 |
| 2 | C2-C3-C4-C5 -38°; C3-C4-C5-C6 179°; C4-C5-C6-C7 136°; C3-C4-C11-C12 -160°; C3-C4-N18-C19 -62°; C4 on C11 equatorial; C17 on C16 equatorial; hydrogen bond N10-H···N18 2.21 Å | 1.07 |
| 3 | C2-C3-C4-C5 -53°; C3-C4-C5-C6 -58°; C4-C5-C6-C7 -94°; C3-C4-C11-C12 -27°; C3-C4-N18-C19 -85°; C4 on C11 equatorial; C17 on C16 equatorial | 1.92 |
| 4 | C2-C3-C4-C5 -44°; C3-C4-C5-C6 -49°; C4-C5-C6-C7 -124°; C3-C4-C11-C12 80°; C3-C4-N18-C19 -171°; C4 on C11 equatorial; C17 on C16 equatorial | 3.89 |
| 5 | C2-C3-C4-C5 59°; C3-C4-C5-C6 171°; C4-C5-C6-C7 -117°; C3-C4-C11-C12 81°; C3-C4-N18-C19 165°; C4 on C11 equatorial; C17 on C16 equatorial | 4.22 |

**C#CC[C@](Cc1ccn[nH]1)([C@@H]1CCCC[C@@H]1C)N1CCSC1**

| conformer | shape | relative energy (kcal/mol) |
| --- | --- | --- |
| 1 | C2-C3-C4-C5 170°; C3-C4-C5-C6 51°; C4-C5-C6-C7 -136°; C3-C4-C11-C12 168°; C3-C4-N18-C19 70°; C4 on C11 equatorial; C17 on C16 axial | 0.00 |
| 2 | C2-C3-C4-C5 -68°; C3-C4-C5-C6 66°; C4-C5-C6-C7 67°; C3-C4-C11-C12 49°; C3-C4-N18-C19 37°; C4 on C11 equatorial; C17 on C16 axial | 2.19 |
| 3 | C2-C3-C4-C5 -159°; C3-C4-C5-C6 -179°; C4-C5-C6-C7 141°; C3-C4-C11-C12 84°; C3-C4-N18-C19 -43°; C4 on C11 equatorial; C17 on C16 axial; hydrogen bond N10-H···N18 2.20 Å | 2.85 |
| 4 | C2-C3-C4-C5 61°; C3-C4-C5-C6 176°; C4-C5-C6-C7 -110°; C3-C4-C11-C12 67°; C3-C4-N18-C19 170°; C4 on C11 equatorial; C17 on C16 axial | 2.88 |
| 5 | C2-C3-C4-C5 -59°; C3-C4-C5-C6 -47°; C4-C5-C6-C7 -103°; C3-C4-C11-C12 111°; C3-C4-N18-C19 64°; C4 on C11 equatorial; C17 on C16 axial | 4.54 |

**C#CC[C@H](Cl)[C@H]1CC[C@](C)(C#Cc2ccc3cncnc3c2)C1**

| conformer | shape | relative energy (kcal/mol) |
| --- | --- | --- |
| 1 | C2-C3-C4-Cl5 -176°; C3-C4-C6-C7 58° | 0.00 |
| 2 | C2-C3-C4-Cl5 70°; C3-C4-C6-C7 -175° | 0.09 |
| 3 | C2-C3-C4-Cl5 70°; C3-C4-C6-C7 -175° | 0.20 |
| 4 | C2-C3-C4-Cl5 -176°; C3-C4-C6-C7 61° | 0.59 |
| 5 | C2-C3-C4-Cl5 -63°; C3-C4-C6-C7 -178° | 0.82 |

**C#CC[C@H](Cl)[C@H]1CC[C@@](C)(C#Cc2ccc3cncnc3c2)C1**

| conformer | shape | relative energy (kcal/mol) |
| --- | --- | --- |
| 1 | C2-C3-C4-Cl5 -176°; C3-C4-C6-C7 58° | 0.00 |
| 2 | C2-C3-C4-Cl5 -174°; C3-C4-C6-C7 66° | 0.23 |
| 3 | C2-C3-C4-Cl5 -175°; C3-C4-C6-C7 64° | 0.29 |
| 4 | C2-C3-C4-Cl5 -175°; C3-C4-C6-C7 64° | 0.38 |